Isomers of C12H20N2O (computed, gas phase, 298.15 K, machine-learned potential, ±1 kJ/mol)

isomer: enthalpy above the lowest of these (kJ/mol)
- O=C(N[C@H]1CCN[C@H]2CCC[C@H]21)C1CC1: 0
- O=C(N[C@H]1CCN[C@H]2CCC[C@@H]21)C1CC1: 2
- O=C(N[C@H]1CCN[C@@H]2CCC[C@@H]21)C1CC1: 6
- O=C(N[C@H]1CCN[C@@H]2CCC[C@H]21)C1CC1: 9